**Geometry, calculated (gas phase, Å, at the energy minimum)**

**COC(=O)C[C@](O)(Cl)OC, C5H9ClO4**

19
COC(=O)C[C@](O)(Cl)OC
H 2.21 1.25 3.06
H -1.36 1.09 0.44
C -2.10 -0.52 -2.73
H 3.21 -0.23 3.09
O 0.05 0.98 1.67
C -0.74 -0.15 -0.85
Cl -1.24 -1.72 0.05
O -1.60 0.85 -0.47
C 0.71 0.10 -0.47
H -1.95 -0.72 -3.79
O 2.01 -0.09 1.48
H -2.61 -1.36 -2.26
C 0.86 0.38 1.00
H -2.69 0.39 -2.60
H 1.46 -0.31 3.47
C 2.23 0.18 2.87
O -0.79 -0.36 -2.18
H 1.31 -0.75 -0.77
H 1.03 0.99 -1.02

Rotational constants (GHz): 2.391, 0.650, 0.617

**N#C[C@H](CCN)CCO, C6H12N2O**

21
N#C[C@H](CCN)CCO
H 1.37 -1.62 -0.69
H -2.53 0.78 0.30
N 1.41 1.56 0.49
H 1.25 -0.30 1.39
C -0.34 -0.34 -0.95
H -0.53 0.74 -1.03
H 1.69 -0.18 -1.63
H -2.64 -0.31 1.68
H 2.79 -0.09 0.56
C -0.72 -0.91 -2.25
H -0.62 -1.52 0.85
O -1.08 0.95 1.76
C 1.72 0.12 0.50
H -0.41 1.36 1.19
H -1.98 -1.58 -0.26
N -1.01 -1.37 -3.27
C -1.94 0.16 0.98
C -1.23 -0.92 0.18
H 1.83 2.01 1.29
C 1.16 -0.55 -0.75
H 1.82 1.99 -0.33

Rotational constants (GHz): 1.969, 1.213, 0.846

**N[C@](O)(CF)Cc1ccccc1, C9H12FNO**

24
N[C@](O)(CF)Cc1ccccc1
F -3.04 2.63 -0.02
C 1.05 -2.80 -0.06
H -2.96 0.31 -0.35
H -2.28 2.08 1.75
H -1.52 1.84 -1.74
H 3.57 -0.95 -1.38
C 1.91 -0.17 -0.27
C -1.93 2.31 0.75
C 2.23 -2.51 -0.74
O -2.17 0.01 0.12
C 2.65 -1.19 -0.85
H 2.24 0.86 -0.35
C 0.73 -0.45 0.42
N -0.76 1.47 -1.17
C -1.25 1.10 0.13
H 2.81 -3.30 -1.19
C -0.09 0.66 1.03
H -0.61 -2.00 1.04
H 0.72 -3.82 0.03
H 0.55 1.53 1.20
C 0.31 -1.78 0.52
H -1.26 3.17 0.76
H -0.37 0.66 -1.64
H -0.51 0.34 1.98

Rotational constants (GHz): 2.472, 0.489, 0.457

**N#Cn1cnnc1B(O)OC(=C/c1onnc1Cl)/C(O)=C/C(F)F, C10H6BClF2N6O4**

30
N#Cn1cnnc1B(O)OC(=C/c1onnc1Cl)/C(O)=C/C(F)F
Cl 1.81 3.77 -0.43
C -3.01 -2.45 0.61
H 0.76 0.28 -2.90
O 1.11 -3.28 -0.25
C 1.27 1.24 2.87
N 0.06 4.46 -2.33
O -0.46 1.68 0.65
N -0.67 3.98 -3.23
C 0.63 0.89 0.51
C -0.96 -1.94 0.01
C 0.65 0.88 -2.01
F 1.30 0.23 3.80
N -1.69 -0.85 0.01
H -1.20 1.20 0.24
N -1.77 -3.00 0.40
H -3.86 -3.03 0.92
C 0.70 3.46 -1.66
B 0.57 -2.06 -0.36
C 0.31 2.27 -2.21
F 2.29 2.08 3.19
C 0.84 0.29 -0.82
H 2.39 0.10 1.36
H 2.04 -3.32 -0.48
C 1.48 0.67 1.52
N -1.26 -5.43 0.68
O 1.31 -1.01 -0.81
C -1.46 -4.30 0.54
O -0.54 2.56 -3.20
N -2.98 -1.17 0.39
H 0.33 1.78 2.98

Rotational constants (GHz): 0.308, 0.152, 0.121

**N#Cn1cnnc1B(O)OC(=C\c1onnc1Cl)/C(O)=C/C(F)F, C10H6BClF2N6O4**

30
N#Cn1cnnc1B(O)OC(=C\c1onnc1Cl)/C(O)=C/C(F)F
N 0.70 3.81 2.08
H 2.16 1.96 -1.51
C 1.45 1.66 -0.76
O 1.52 -0.32 1.68
N -3.54 -0.26 -0.13
C 0.81 0.49 -0.95
C 0.98 -0.32 -2.16
H 1.57 -0.61 2.60
F -0.80 -2.31 -4.23
C 0.22 2.95 1.13
O 1.89 0.22 -3.00
B 0.25 -0.35 1.23
Cl -1.43 2.63 0.97
O -0.09 -0.01 -0.04
C 0.35 -2.36 -3.51
C 1.28 2.52 0.38
O 2.37 3.12 0.88
N -0.68 -1.23 3.40
C -2.81 -1.33 3.12
H 1.96 -0.35 -3.77
H -0.43 -1.73 -1.58
C -2.93 -0.53 0.82
C 0.28 -1.45 -2.34
N -2.26 -0.87 1.94
H -3.87 -1.48 3.25
N 1.94 3.93 1.96
C -0.90 -0.82 2.18
F 1.36 -2.00 -4.37
N -1.88 -1.55 3.99
H 0.52 -3.40 -3.24

Rotational constants (GHz): 0.259, 0.176, 0.128

**CC(=O)N[C@H]1CC[C@H](OC(C)=O)C1, C9H15NO3**

28
CC(=O)N[C@H]1CC[C@H](OC(C)=O)C1
H -1.67 0.22 -1.69
H 1.14 -4.55 -0.58
H -1.30 -0.86 0.69
C 0.67 -0.59 -0.14
N 0.79 -2.04 -0.23
C -0.99 1.15 0.09
H -0.31 -4.78 -1.59
C 0.77 3.93 1.77
C 0.47 0.12 -1.51
H 0.47 -0.60 -2.33
H -1.99 1.45 0.40
C -0.85 0.87 -1.40
H -0.46 -4.71 0.16
H 1.29 0.81 -1.68
C -0.18 -2.83 -0.77
C -0.50 -0.12 0.74
C 0.08 -4.31 -0.69
H 1.60 -2.48 0.16
C -0.24 2.83 1.58
O -1.19 -2.37 -1.26
H 0.54 4.48 2.68
H -0.23 0.02 1.78
O -0.08 2.24 0.38
H 1.76 3.49 1.85
H 0.77 4.60 0.91
H 1.61 -0.25 0.29
O -1.08 2.51 2.38
H -0.89 1.78 -1.99

Rotational constants (GHz): 2.033, 0.376, 0.366